**Calculated conformers (isolated molecules, atoms numbered as in the SMILES, hydrogens last, ±0.1 kcal/mol)**

CCc1ccncc1SC[C@H]1CCCC[C@H]2SSCC[C@H](C)[C@H]2C1

conformer	shape	relative energy (kcal/mol)
1	C1-C2-C3-C4 -96°; C7-C8-S9-C10 -56°; C8-S9-C10-C11 -55°; S9-C10-C11-C12 171°	0.00
2	C1-C2-C3-C4 5°; C7-C8-S9-C10 -66°; C8-S9-C10-C11 -80°; S9-C10-C11-C12 163°	0.80
3	C1-C2-C3-C4 -91°; C7-C8-S9-C10 -111°; C8-S9-C10-C11 88°; S9-C10-C11-C12 161°	1.40
4	C1-C2-C3-C4 -91°; C7-C8-S9-C10 -108°; C8-S9-C10-C11 79°; S9-C10-C11-C12 156°	2.11
5	C1-C2-C3-C4 4°; C7-C8-S9-C10 -96°; C8-S9-C10-C11 -171°; S9-C10-C11-C12 -66°	2.59

CCc1ccncc1SC[C@H]1CCCC[C@H]2SSCC[C@@H](C)[C@H]2C1

conformer	shape	relative energy (kcal/mol)
1	C1-C2-C3-C4 -8°; C7-C8-S9-C10 62°; C8-S9-C10-C11 59°; S9-C10-C11-C12 73°	0.00
2	C1-C2-C3-C4 -94°; C7-C8-S9-C10 -96°; C8-S9-C10-C11 70°; S9-C10-C11-C12 68°	0.02
3	C1-C2-C3-C4 12°; C7-C8-S9-C10 -48°; C8-S9-C10-C11 -56°; S9-C10-C11-C12 173°	0.05
4	C1-C2-C3-C4 -97°; C7-C8-S9-C10 -77°; C8-S9-C10-C11 -169°; S9-C10-C11-C12 174°	1.68
5	C1-C2-C3-C4 -91°; C7-C8-S9-C10 -108°; C8-S9-C10-C11 85°; S9-C10-C11-C12 -71°	2.25

CCc1ccncc1SC[C@H]1CCCC[C@@H]2SSCC[C@H](C)[C@@H]2C1

conformer	shape	relative energy (kcal/mol)
1	C1-C2-C3-C4 -92°; C7-C8-S9-C10 -100°; C8-S9-C10-C11 60°; S9-C10-C11-C12 62°	0.00
2	C1-C2-C3-C4 -101°; C7-C8-S9-C10 -41°; C8-S9-C10-C11 -50°; S9-C10-C11-C12 -178°	0.70
3	C1-C2-C3-C4 94°; C7-C8-S9-C10 94°; C8-S9-C10-C11 -71°; S9-C10-C11-C12 172°	1.56
4	C1-C2-C3-C4 -96°; C7-C8-S9-C10 10°; C8-S9-C10-C11 169°; S9-C10-C11-C12 172°	1.87
5	C1-C2-C3-C4 -93°; C7-C8-S9-C10 22°; C8-S9-C10-C11 65°; S9-C10-C11-C12 65°	2.39